**Conformers of NC[C@]1(C(N)=O)C[C@@]2(SCc3ccsc3)OC[C@]3(N)OC[C@@]32N1 (calculated, isolated molecules, atoms numbered as in the SMILES, hydrogens last, ±0.4 kJ/mol)**

conformer: shape | relative energy (kJ/mol)
- 1: H24-N1-C2-C3 -166°; N1-C2-C3-C4 71°; C2-C3-C4-N5 -55°; C3-C4-N5-H28 16°; C7-C8-S9-C10 167°; hydrogen bond N5-H···N1 2.03 Å; hydrogen bond N19-H···O6 2.14 Å | 0.00
- 2: H24-N1-C2-C3 77°; N1-C2-C3-C4 71°; C2-C3-C4-N5 -55°; C3-C4-N5-H28 16°; C7-C8-S9-C10 168°; hydrogen bond N5-H···N1 2.04 Å; hydrogen bond N19-H···O6 2.14 Å | 0.87
- 3: H24-N1-C2-C3 -164°; N1-C2-C3-C4 69°; C2-C3-C4-N5 -43°; C3-C4-N5-H28 6°; C7-C8-S9-C10 74°; hydrogen bond N5-H···N1 2.00 Å; hydrogen bond N23-H···O6 2.16 Å | 1.44
- 4: H24-N1-C2-C3 -163°; N1-C2-C3-C4 72°; C2-C3-C4-N5 -60°; C3-C4-N5-H28 173°; C7-C8-S9-C10 -43°; hydrogen bond N5-H···N1 2.08 Å; hydrogen bond N19-H···O6 2.09 Å | 8.12
- 5: H24-N1-C2-C3 60°; N1-C2-C3-C4 -60°; C2-C3-C4-N5 -63°; C3-C4-N5-H28 -17°; C7-C8-S9-C10 167°; hydrogen bond N19-H···O6 2.17 Å | 9.83